## Conformers, computed (isolated molecules, atoms numbered as in the SMILES, hydrogens last, ±0.004 eV)

### C#C/C=C\OC[N+](=O)[O-]

conformer  shape                                                 ΔE (eV)
1          C3-C4-O5-C6 -6°; C4-O5-C6-N7 82°; O5-C6-N7-O8 179°    0.000
2          C3-C4-O5-C6 -180°; C4-O5-C6-N7 78°; O5-C6-N7-O8 170°  0.026
3          C3-C4-O5-C6 0°; C4-O5-C6-N7 180°; O5-C6-N7-O8 90°     0.195

### C#CC/C=C/OCC

conformer  shape                                               ΔE (eV)
1          C2-C3-C4-C5 -1°; C4-C5-O6-C7 0°; C5-O6-C7-C8 -180°  0.000
2          C2-C3-C4-C5 121°; C4-C5-O6-C7 2°; C5-O6-C7-C8 79°   0.062
3          C2-C3-C4-C5 2°; C4-C5-O6-C7 1°; C5-O6-C7-C8 80°     0.065
4          C2-C3-C4-C5 119°; C4-C5-O6-C7 0°; C5-O6-C7-C8 -80°  0.069
5          C2-C3-C4-C5 1°; C4-C5-O6-C7 170°; C5-O6-C7-C8 179°  0.072

### C#CC/C=C\OCC

conformer  shape                                                   ΔE (eV)
1          C2-C3-C4-C5 132°; C4-C5-O6-C7 -165°; C5-O6-C7-C8 -176°  0.000
2          C2-C3-C4-C5 127°; C4-C5-O6-C7 176°; C5-O6-C7-C8 179°    0.003
3          C2-C3-C4-C5 128°; C4-C5-O6-C7 -159°; C5-O6-C7-C8 75°    0.007
4          C2-C3-C4-C5 125°; C4-C5-O6-C7 166°; C5-O6-C7-C8 -76°    0.017

### C#CC/C=C/OCC#CC

conformer  shape                                                 ΔE (eV)
1          C2-C3-C4-C5 1°; C4-C5-O6-C7 -2°; C5-O6-C7-C8 73°      0.000
2          C2-C3-C4-C5 0°; C4-C5-O6-C7 -2°; C5-O6-C7-C8 73°      0.000
3          C2-C3-C4-C5 121°; C4-C5-O6-C7 -1°; C5-O6-C7-C8 71°    0.006
4          C2-C3-C4-C5 0°; C4-C5-O6-C7 0°; C5-O6-C7-C8 180°      0.017
5          C2-C3-C4-C5 123°; C4-C5-O6-C7 164°; C5-O6-C7-C8 -66°  0.076

### C#CC/C=C\OCC(C)C

conformer  shape                                                                     ΔE (eV)
1          C2-C3-C4-C5 -123°; C4-C5-O6-C7 152°; C5-O6-C7-C8 -71°; O6-C7-C8-C9 -56°   0.000
2          C2-C3-C4-C5 128°; C4-C5-O6-C7 -156°; C5-O6-C7-C8 72°; O6-C7-C8-C9 180°    0.000
3          C2-C3-C4-C5 -132°; C4-C5-O6-C7 167°; C5-O6-C7-C8 177°; O6-C7-C8-C9 -62°   0.015
4          C2-C3-C4-C5 130°; C4-C5-O6-C7 -164°; C5-O6-C7-C8 -176°; O6-C7-C8-C9 175°  0.015
5          C2-C3-C4-C5 128°; C4-C5-O6-C7 178°; C5-O6-C7-C8 179°; O6-C7-C8-C9 60°     0.018

### C#CC/C=C/OCC(N)=O

conformer  shape                                                                                    ΔE (eV)
1          C2-C3-C4-C5 2°; C4-C5-O6-C7 0°; C5-O6-C7-C8 -180°; O6-C7-C8-N9 0°; C7-C8-N9-H18 180°     0.000
2          C2-C3-C4-C5 -3°; C4-C5-O6-C7 4°; C5-O6-C7-C8 -75°; O6-C7-C8-N9 -27°; C7-C8-N9-H18 176°   0.016
3          C2-C3-C4-C5 119°; C4-C5-O6-C7 0°; C5-O6-C7-C8 179°; O6-C7-C8-N9 0°; C7-C8-N9-H18 -179°   0.021
4          C2-C3-C4-C5 119°; C4-C5-O6-C7 -6°; C5-O6-C7-C8 76°; O6-C7-C8-N9 24°; C7-C8-N9-H18 -13°   0.039
5          C2-C3-C4-C5 -117°; C4-C5-O6-C7 -5°; C5-O6-C7-C8 77°; O6-C7-C8-N9 26°; C7-C8-N9-H18 -11°  0.047